# Conformers of Cc1ccc([C@@H](O)/C=C\C(=O)C2CCC2)cc1, calculated (gas phase, atoms numbered as in the SMILES, hydrogens last, ±0.1 kcal/mol)

conformer: shape, ΔE (kcal/mol)
1: C4-C5-C6-O7 -2°; C5-C6-O7-H24 -167°; C5-C6-C8-C9 166°; C8-C9-C10-O11 21°; C9-C10-C12-C13 176°; hydrogen bond O7-H···O11 1.96 Å, 0.00
2: C4-C5-C6-O7 171°; C5-C6-O7-H24 -167°; C5-C6-C8-C9 165°; C8-C9-C10-O11 20°; C9-C10-C12-C13 178°; hydrogen bond O7-H···O11 1.98 Å, 0.34
3: C4-C5-C6-O7 168°; C5-C6-O7-H24 -168°; C5-C6-C8-C9 163°; C8-C9-C10-O11 23°; C9-C10-C12-C13 176°; hydrogen bond O7-H···O11 2.00 Å, 0.37
4: C4-C5-C6-O7 147°; C5-C6-O7-H24 -55°; C5-C6-C8-C9 99°; C8-C9-C10-O11 -16°; C9-C10-C12-C13 176°, 0.76
5: C4-C5-C6-O7 -37°; C5-C6-O7-H24 -55°; C5-C6-C8-C9 99°; C8-C9-C10-O11 -17°; C9-C10-C12-C13 179°, 0.79